# Proton affinities (computed, isolated molecules, 298.15 K, machine-learned potential, ±0.6 kcal/mol)

## CCc1cc(C(N)=O)[nH]n1

ion formed: atom | proton affinity (kcal/mol)
CCc1cc(C(N)=O)[nH][nH+]1: N | 217.8
CCc1cc(C(N)=[OH+])[nH]n1: O | 204.3

## Cc1ccc(C(Cc2ccc(N)cc2)N=O)cc1

Cc1ccc(C(Cc2ccc([NH3+])cc2)N=O)cc1: N | 212.0

## COS(=O)(=O)c1cccc(C2CO2)c1

COS(=O)(=[OH+])c1cccc(C2CO2)c1: O | 195.0
C[OH+]S(=O)(=O)c1cccc(C2CO2)c1: O | 183.3